Geometry (calculated, isolated molecules, Å, at the energy minimum)

28
C8H10ClF4NO3S
C -1.876 0.427 -1.170
C -0.668 1.228 -0.745
N 0.859 -1.312 1.745
F 1.851 -2.921 -0.141
H -0.578 -2.625 -0.153
O 0.053 -1.867 2.470
F -1.034 2.554 -0.608
H -2.663 0.557 -0.427
H -1.605 -1.556 0.774
C 0.318 -0.763 0.399
H 1.690 3.780 1.936
H -0.811 -1.160 -2.155
H 0.117 1.184 -1.501
C -0.883 -1.587 -0.038
S 1.483 1.672 0.988
C -0.032 0.751 0.576
F 1.246 -2.311 -2.102
H 0.027 3.209 2.139
O 1.390 -0.756 -0.515
H 0.552 3.876 0.570
Cl -1.244 0.895 1.885
O 2.037 -1.139 1.976
C -1.502 -1.040 -1.321
C 1.899 -1.916 -1.007
C 0.850 3.300 1.437
H -2.387 -1.629 -1.556
F 3.149 -1.689 -1.341
H -2.235 0.836 -2.113
SMILES: CS[C@@]1(Cl)[C@H](F)CCC[C@]1(OC(F)(F)F)[N+](=O)[O-]

27
C8H12N2O5
H -2.362 0.813 -1.475
O -1.382 -3.233 -0.640
C 4.246 -0.172 0.375
H -0.383 -2.093 -2.509
C -1.358 -1.040 -0.921
C 0.253 0.826 0.729
H -2.162 -0.000 1.478
H -0.117 -0.332 -2.505
O 3.077 1.712 1.833
C -1.012 1.315 0.163
H -1.891 -3.837 -0.096
C -2.303 0.746 0.704
H 0.701 -1.365 -1.329
N -3.406 1.661 0.776
C 2.516 1.274 0.880
O 2.970 0.380 0.017
C -1.861 0.329 -0.645
H 4.478 -0.887 -0.405
O 1.272 1.710 0.469
H -4.280 1.157 0.705
H 4.994 0.615 0.416
O 0.429 -0.194 1.333
C -0.227 -1.218 -1.884
H -1.022 2.338 -0.177
H 4.175 -0.662 1.341
H -3.408 2.147 1.662
N -1.940 -1.992 -0.297
SMILES: COC(=O)OC(=O)[C@@H]1[C@@H](N)[C@@H]1/C(C)=N/O

27
C8H12N2O5
C 1.496 0.709 1.000
N 3.129 -2.070 -0.044
O -2.070 0.747 0.253
H -4.286 0.890 -3.332
H 3.049 0.268 2.210
H 1.837 1.063 2.967
H -0.306 -0.507 1.441
C 0.142 0.108 0.677
H 1.713 -3.676 1.122
N 2.044 0.357 2.276
H 0.954 -2.387 2.074
H 1.661 1.700 0.592
C -4.170 1.527 -2.463
O -3.480 2.485 -0.087
C 1.155 -2.746 1.064
C 1.398 -0.387 -0.006
H 0.199 -2.925 0.572
O -0.457 1.676 -1.019
C 1.948 -1.729 0.314
O 3.785 -1.011 -0.704
H -3.760 2.493 -2.743
H 1.522 -0.069 -1.031
C -0.769 0.925 -0.137
C -2.986 1.477 -0.482
H 4.616 -1.419 -0.954
H -5.117 1.665 -1.951
O -3.244 0.838 -1.608
SMILES: COC(=O)OC(=O)[C@@H]1[C@@H](N)[C@H]1/C(C)=N\O

35
C8H13F2N7O5
N 2.377 -0.708 -0.526
H 3.346 2.921 0.337
H -4.886 -0.357 -0.826
H 2.811 3.044 -1.340
N -4.257 0.357 -0.481
C -0.882 0.412 0.704
H -3.270 -1.915 0.698
C 2.467 0.606 -0.465
C 4.960 3.119 -1.091
O -1.822 -0.761 -1.037
C 0.581 -2.210 -0.039
H -2.587 -0.164 -1.184
H -4.723 1.245 -0.605
H -4.826 -0.160 1.525
F -0.841 0.492 2.054
C 3.589 2.644 -0.689
O 0.874 -2.179 2.233
C -3.949 0.127 0.938
H 5.718 2.700 -0.433
C 0.507 0.278 0.156
F -1.418 1.584 0.274
N 1.088 -0.910 -0.118
O 0.239 -4.233 -0.911
N 1.348 1.263 -0.051
N 0.225 -2.670 1.324
O -0.669 -3.487 1.431
H 5.005 4.205 -1.028
H -3.568 1.058 1.353
H 0.376 -4.595 -1.791
H -2.651 -1.111 2.133
N 0.600 -2.924 -1.086
C -2.898 -0.966 1.083
H 5.184 2.821 -2.113
O 3.599 1.212 -0.797
N -1.647 -0.738 0.366
SMILES: CCOc1nc(C(F)(F)N(O)CCN)n(/C(=N/O)[N+](=O)[O-])n1

35
C8H13F2N7O5
H -0.198 3.975 0.873
O -2.108 -3.176 1.176
H -2.237 -5.172 1.101
O -0.916 -1.131 -2.881
C -0.108 3.443 -0.077
N 0.263 -0.852 -2.738
N -2.107 -0.889 0.797
F -1.777 1.627 -1.356
N -0.204 2.013 0.176
C -1.297 -0.109 0.143
O 1.122 -0.857 -3.596
H 0.129 -5.632 1.739
H 3.215 3.589 -0.481
N -0.242 -0.812 -0.362
F -2.467 1.840 0.685
C 0.660 -0.454 -1.360
O 2.093 0.524 0.005
H 1.191 3.304 -1.767
H 2.363 3.581 0.900
H 0.880 1.086 1.385
H -0.652 -4.588 2.931
O 0.171 1.734 1.515
C -0.303 -4.646 1.902
H -1.125 -4.478 -0.093
N 2.368 3.236 -0.054
H 0.474 -3.902 1.744
C -1.449 1.377 -0.063
C 1.199 3.768 -0.781
H -0.933 3.751 -0.716
C -1.453 -4.437 0.944
N 1.729 0.225 -1.279
N -0.414 -2.143 -0.064
C -1.530 -2.118 0.636
H 2.406 1.472 -0.066
H 1.258 4.851 -0.917
SMILES: CCOc1nc(C(F)(F)N(O)CCN)n(/C(=N\O)[N+](=O)[O-])n1

30
C9H12N2O5S2
H 1.719 -0.282 4.507
H 0.420 1.029 1.306
C -1.343 0.355 -2.630
C -1.213 1.408 -1.539
C 1.296 0.556 -0.597
H -2.789 2.350 -2.355
O -2.687 -0.069 -2.775
N -1.904 2.609 -1.934
C 1.012 0.321 0.743
H -1.766 -0.675 0.869
H -2.092 3.179 -1.119
H -0.678 -0.483 -2.422
H 2.509 -2.704 1.123
H 2.328 -0.157 -2.335
O 1.315 -2.510 3.323
H -2.874 -0.683 -2.060
H 0.140 0.275 4.274
O -1.982 1.637 0.735
S 0.669 -1.332 2.847
O -0.749 -1.301 2.626
C 2.584 -1.491 -0.668
C -1.675 0.906 -0.169
H 3.213 -2.180 -1.214
H -1.051 0.818 -3.569
C 2.211 -1.784 0.642
S 0.556 1.944 -1.414
O -1.672 -0.434 -0.070
C 2.101 -0.349 -1.296
C 1.418 -0.874 1.325
N 0.984 -0.078 3.847
SMILES: N[C@@](CO)(Sc1cccc(S(N)(=O)=O)c1)C(=O)O